Distorted molecules: computed positions (Å) and forces (eV/Å, ±0.009); atoms in the order of the SMILES, hydrogens last

CN(C)[C@@H](C=O)c1ccccc1:

Energy above the relaxed shape: 3.33 eV

atom x y z Fx Fy Fz
C1 -1.31 0.90 -1.75 4.03 -9.63 4.12
N2 -0.16 1.35 -0.97 0.05 2.40 -1.36
C3 0.46 2.26 -1.90 2.88 3.08 1.92
C4 0.81 0.38 -0.57 -1.06 -0.38 1.99
C5 1.96 1.00 0.19 4.23 -0.56 -1.43
O6 3.17 0.62 -0.09 -4.81 1.89 1.72
C7 0.19 -0.52 0.48 -0.02 -3.71 -0.03
C8 -0.61 -0.06 1.57 1.46 -3.82 -1.98
C9 -1.18 -0.97 2.42 -0.38 3.55 1.49
C10 -0.91 -2.27 2.33 1.27 -0.62 -1.26
C11 -0.13 -2.93 1.46 1.85 7.25 -5.49
C12 0.40 -1.94 0.35 -0.57 -0.63 2.88
H13 -0.89 0.08 -2.49 -1.27 1.96 0.42
H14 -1.88 1.62 -2.04 -3.23 4.26 -2.14
H15 -1.82 0.21 -0.97 -0.06 1.19 -1.54
H16 -0.15 3.10 -2.17 -0.79 -0.14 -0.27
H17 1.34 2.86 -1.40 -1.18 -1.38 -0.68
H18 0.89 1.81 -2.78 0.15 -0.64 -0.82
H19 1.24 -0.22 -1.35 0.18 -0.35 -0.73
H20 1.67 1.80 0.96 0.73 -1.06 -0.77
H21 -0.81 0.90 1.50 -1.08 4.49 0.54
H22 -1.73 -0.56 3.31 0.20 -0.63 -1.04
H23 -1.29 -2.87 2.98 -2.65 -3.22 4.26
H24 0.01 -3.90 1.28 0.38 -3.43 0.03
H25 1.04 -2.33 -0.45 -0.31 0.15 0.19

C/N=C(\CCOC)C(=O)O:

Energy above the relaxed shape: 4.77 eV

atom x y z Fx Fy Fz
C1 1.16 1.47 -1.52 -1.32 4.87 -4.99
N2 1.11 1.61 -0.20 2.14 -0.12 4.12
C3 0.28 1.10 0.61 -3.66 1.40 -3.21
C4 -1.19 0.65 0.19 7.08 -0.09 -5.73
C5 -1.10 -0.77 0.11 -1.93 -7.65 3.86
O6 -0.17 -1.43 -0.77 0.00 4.06 -0.27
C7 -0.05 -2.75 -0.69 -7.00 -2.44 7.17
C8 0.52 1.38 1.96 -11.18 -5.78 4.79
O9 -0.36 0.98 2.85 1.97 1.53 -3.50
O10 1.55 1.75 2.37 10.59 4.11 0.68
H11 0.84 0.59 -1.87 -0.10 -3.47 -1.16
H12 0.29 2.10 -2.01 0.96 -0.55 0.92
H13 2.00 1.98 -2.05 -0.25 -1.12 0.89
H14 -1.17 0.88 -0.94 -0.96 0.84 1.59
H15 -1.91 0.96 0.78 -3.14 1.65 2.46
H16 -2.15 -1.31 0.03 1.67 1.17 -0.51
H17 -0.83 -1.19 1.19 -0.30 0.80 -1.71
H18 0.60 -3.14 -1.25 5.49 -2.36 -5.28
H19 0.27 -3.29 0.39 -0.83 1.95 -1.88
H20 -1.06 -3.33 -0.91 1.65 1.16 0.32
H21 2.14 1.89 1.54 -0.86 0.04 1.44